# Bond lengths and angles of C[Si](C)(C)C[C@@H]1CNCN1C(=O)c1c(CO)n[nH]c1O (calculated, gas phase, atoms numbered as in the SMILES, hydrogens last)

| bond | length (Å) |
| --- | --- |
| C1-Si2 | 1.869 |
| Si2-C3 | 1.872 |
| Si2-C4 | 1.867 |
| Si2-C5 | 1.883 |
| C5-C6 | 1.520 |
| C6-C7 | 1.538 |
| C7-N8 | 1.462 |
| N8-C9 | 1.447 |
| C9-N10 | 1.476 |
| N10-C11 | 1.347 |
| C11=O12 | 1.250 |
| C11-C13 | 1.465 |
| C13:C14 | 1.428 |
| C14-C15 | 1.495 |
| C15-O16 | 1.423 |
| C14:N17 | 1.324 |
| N17:N18 | 1.361 |
| N18:C19 | 1.337 |
| C19-O20 | 1.320 |
| N10-C6 | 1.477 |
| C19:C13 | 1.394 |

| angle | value (degrees) |
| --- | --- |
| C1-Si2-C3 | 109.6 |
| C1-Si2-C4 | 110.1 |
| C1-Si2-C5 | 108.8 |
| C3-Si2-C4 | 108.9 |
| C3-Si2-C5 | 111.7 |
| C4-Si2-C5 | 107.8 |
| Si2-C5-C6 | 116.1 |
| C5-C6-C7 | 115.1 |
| C5-C6-N10 | 112.6 |
| C7-C6-N10 | 101.5 |
| C6-C7-N8 | 106.4 |
| C7-N8-C9 | 103.0 |
| N8-C9-N10 | 105.1 |
| C9-N10-C11 | 126.1 |